# Conformers (computed, gas phase, atoms numbered as in the SMILES, hydrogens last, ±0.004 eV)

## C#C[C@H]1C[C@H](/C=N\c2[nH]ccc2OC)[C@@H](C(N)=O)S1

| conformer | shape | relative energy (eV) |
| --- | --- | --- |
| 1 | C4-C5-C6-N7 120°; C6-N7-C8-N9 145°; C11-C12-O13-C14 2°; C5-C15-C16-N17 93°; C15-C16-N17-H33 -175° | 0.000 |
| 2 | C4-C5-C6-N7 -172°; C6-N7-C8-N9 161°; C11-C12-O13-C14 -4°; C5-C15-C16-N17 -164°; C15-C16-N17-H33 -166° | 0.052 |
| 3 | C4-C5-C6-N7 130°; C6-N7-C8-N9 -146°; C11-C12-O13-C14 12°; C5-C15-C16-N17 139°; C15-C16-N17-H33 -177° | 0.052 |
| 4 | C4-C5-C6-N7 135°; C6-N7-C8-N9 -150°; C11-C12-O13-C14 10°; C5-C15-C16-N17 -169°; C15-C16-N17-H33 -166° | 0.060 |

## C#C[C@H]1C[C@@H](/C=N/c2[nH]ccc2OC)[C@H](C(N)=O)S1

| conformer | shape | relative energy (eV) |
| --- | --- | --- |
| 1 | C4-C5-C6-N7 -5°; C6-N7-C8-N9 -180°; C11-C12-O13-C14 3°; C5-C15-C16-N17 -94°; C15-C16-N17-H33 -178° | 0.000 |
| 2 | C4-C5-C6-N7 -115°; C6-N7-C8-N9 177°; C11-C12-O13-C14 -1°; C5-C15-C16-N17 -91°; C15-C16-N17-H33 -15° | 0.016 |
| 3 | C4-C5-C6-N7 127°; C6-N7-C8-N9 -177°; C11-C12-O13-C14 0°; C5-C15-C16-N17 157°; C15-C16-N17-H33 9° | 0.032 |
| 4 | C4-C5-C6-N7 127°; C6-N7-C8-N9 176°; C11-C12-O13-C14 1°; C5-C15-C16-N17 91°; C15-C16-N17-H33 -18°; hydrogen bond N17-H···N7 2.25 Å | 0.045 |

## C#C[C@H]1C[C@H](C=O)[C@@H](Cl)[C@H]1CC[C@H]1CCC[C@H]([N+](=O)[O-])C1

| conformer | shape | relative energy (eV) |
| --- | --- | --- |
| 1 | C4-C5-C6-O7 -118°; C8-C10-C11-C12 -170°; C10-C11-C12-C13 180°; C11-C12-C13-C14 65°; C16-C17-N18-O19 31°; C12 on C13 equatorial; N18 on C17 axial | 0.000 |
| 2 | C4-C5-C6-O7 -118°; C8-C10-C11-C12 -60°; C10-C11-C12-C13 179°; C11-C12-C13-C14 -64°; C16-C17-N18-O19 -165°; C12 on C13 equatorial; N18 on C17 axial | 0.032 |
| 3 | C4-C5-C6-O7 -4°; C8-C10-C11-C12 -170°; C10-C11-C12-C13 -178°; C11-C12-C13-C14 -62°; C16-C17-N18-O19 -172°; C12 on C13 equatorial; N18 on C17 axial | 0.033 |
| 4 | C4-C5-C6-O7 3°; C8-C10-C11-C12 -99°; C10-C11-C12-C13 -178°; C11-C12-C13-C14 177°; C16-C17-N18-O19 -54°; C12 on C13 axial; N18 on C17 equatorial | 0.069 |
| 5 | C4-C5-C6-O7 -104°; C8-C10-C11-C12 -156°; C10-C11-C12-C13 175°; C11-C12-C13-C14 61°; C16-C17-N18-O19 -64°; C12 on C13 axial; N18 on C17 equatorial | 0.096 |

## C#C[C@H]1C[C@H](C=O)[C@@H](Cl)[C@H]1CC[C@H]1CCC[C@@H]([N+](=O)[O-])C1

| conformer | shape | relative energy (eV) |
| --- | --- | --- |
| 1 | C4-C5-C6-O7 -117°; C8-C10-C11-C12 -157°; C10-C11-C12-C13 -78°; C11-C12-C13-C14 169°; C16-C17-N18-O19 -148°; C12 on C13 equatorial; N18 on C17 equatorial | 0.000 |
| 2 | C4-C5-C6-O7 -119°; C8-C10-C11-C12 -169°; C10-C11-C12-C13 -171°; C11-C12-C13-C14 174°; C16-C17-N18-O19 61°; C12 on C13 equatorial; N18 on C17 equatorial | 0.001 |
| 3 | C4-C5-C6-O7 -4°; C8-C10-C11-C12 -171°; C10-C11-C12-C13 -173°; C11-C12-C13-C14 173°; C16-C17-N18-O19 62°; C12 on C13 equatorial; N18 on C17 equatorial | 0.003 |
| 4 | C4-C5-C6-O7 -117°; C8-C10-C11-C12 -172°; C10-C11-C12-C13 55°; C11-C12-C13-C14 56°; C16-C17-N18-O19 55°; C12 on C13 equatorial; N18 on C17 equatorial | 0.007 |
| 5 | C4-C5-C6-O7 -119°; C8-C10-C11-C12 -59°; C10-C11-C12-C13 -179°; C11-C12-C13-C14 -63°; C16-C17-N18-O19 60°; C12 on C13 equatorial; N18 on C17 equatorial | 0.022 |